Calculated forces (kcal/mol/Å, ±0.2) and positions (Å), distorted molecules. Atoms in the order of the SMILES, hydrogens last

C=CO[C@@H](/C=C/[C@H]1CO1)[N+](=O)[O-]

Energy above the relaxed shape: 9.0 kcal/mol

21
forces, positions
C -33.0 3.2 -48.4 2.342 0.638 2.817
C 3.1 -73.6 20.3 2.028 1.629 1.929
O -3.7 4.2 -5.0 1.334 1.497 0.760
C 22.9 1.0 -20.1 0.743 0.287 0.493
C 32.6 27.7 -9.6 -0.163 0.391 -0.668
C -40.4 -12.1 -33.2 -1.332 -0.185 -0.692
C -5.4 -47.7 60.4 -2.252 -0.109 -1.890
C 24.6 18.7 14.2 -3.165 -1.269 -2.174
O -8.5 -13.7 -8.7 -3.625 -0.053 -1.541
N -55.4 -18.6 33.9 1.855 -0.757 0.110
O 2.6 11.3 -3.0 1.617 -1.925 0.425
O 50.3 15.8 -30.2 2.788 -0.345 -0.474
H 11.3 26.6 7.8 1.998 -0.417 2.664
H 8.3 1.1 13.2 2.902 0.906 3.674
H 13.4 41.5 7.3 2.375 2.597 2.010
H -15.5 -16.0 29.0 0.283 -0.135 1.333
H -0.8 -4.2 6.0 0.196 0.993 -1.507
H -6.5 -5.5 8.6 -1.672 -0.776 0.132
H 12.3 25.2 -34.2 -1.963 0.524 -2.656
H -3.9 17.2 -9.6 -3.098 -2.171 -1.537
H -8.4 -2.0 1.1 -3.425 -1.395 -3.215

C[S@@](=O)[C@@H]1CCC=C[C@@H]1[SiH3]

Energy above the relaxed shape: 121.0 kcal/mol

24
forces, positions
C -43.5 -114.4 -36.8 2.290 1.969 0.205
S -6.0 129.5 -24.8 0.531 1.996 0.286
O 3.2 -76.8 45.5 0.232 3.256 -0.670
C -72.0 -82.9 -37.7 0.188 0.511 -0.482
C 63.0 -107.5 96.1 -1.500 0.463 -0.707
C 117.7 4.3 -44.9 -1.926 -0.812 -1.424
C 71.2 364.8 100.5 -1.216 -2.154 -0.904
C 33.5 87.4 3.7 -0.232 -2.117 -0.054
C 22.3 -30.2 -128.6 0.548 -0.750 0.445
Si -111.6 82.2 96.2 0.350 -0.656 2.135
H 0.0 3.7 -29.9 2.522 1.711 -0.800
H 13.4 -4.8 25.6 2.594 1.061 0.681
H 42.9 93.2 40.0 2.803 2.779 0.415
H 5.9 5.3 30.9 0.529 0.406 -1.558
H 15.1 -1.4 -0.4 -2.022 0.486 0.267
H -31.2 104.6 -70.2 -1.698 1.326 -1.105
H -12.3 -20.3 37.5 -1.593 -0.609 -2.531
H -70.6 -10.2 3.7 -2.935 -0.883 -1.477
H -132.9 -300.5 -137.2 -1.550 -2.861 -1.257
H 37.3 -50.9 28.0 0.179 -3.029 0.127
H -32.9 1.9 -7.8 1.677 -0.971 0.357
H 54.4 -19.9 -17.6 -1.298 -0.172 2.548
H 14.2 -59.9 27.0 0.458 -1.889 2.684
H 18.9 2.8 1.0 0.993 0.406 2.888

COCCCCc1ccncc1

Energy above the relaxed shape: 41.2 kcal/mol

27
forces, positions
C -47.9 -43.2 38.7 -0.712 -3.879 2.135
O 10.9 93.7 9.8 -0.928 -2.966 1.162
C 12.2 -40.5 -58.7 -0.503 -1.621 1.689
C -8.2 22.6 -2.3 -0.691 -0.599 0.620
C -119.3 -55.1 -60.2 0.125 -0.817 -0.633
C 117.9 -56.4 -31.4 -0.205 0.232 -1.732
C -57.1 45.1 -14.4 0.363 1.537 -1.356
C -77.7 -31.8 7.7 1.708 1.871 -1.374
C -45.7 86.4 20.1 2.090 3.054 -0.939
N -32.0 -8.6 5.8 1.224 4.047 -0.598
C 94.8 -22.4 -15.1 -0.151 3.783 -0.635
C 24.5 -19.1 10.2 -0.603 2.555 -1.054
H 9.6 1.6 -30.8 -1.267 -3.706 3.129
H 30.8 1.3 -1.3 0.292 -4.061 2.424
H 3.2 -15.2 12.7 -1.130 -4.766 1.671
H -26.1 0.9 27.7 -0.959 -1.371 2.600
H 19.8 -6.1 8.3 0.551 -1.687 1.864
H -1.0 -3.5 -1.0 -1.746 -0.526 0.347
H 1.0 -5.2 3.5 -0.448 0.397 1.021
H 86.3 -1.7 19.9 1.119 -0.849 -0.526
H 17.4 49.6 26.0 -0.194 -1.877 -1.099
H -24.5 21.4 46.8 0.359 -0.171 -2.719
H -67.2 6.4 -7.7 -1.181 0.241 -2.017
H 56.5 -56.4 -21.3 2.371 1.149 -1.585
H 43.9 13.2 3.3 3.089 3.308 -0.879
H -22.1 27.8 8.2 -0.761 4.560 -0.312
H 0.1 -4.6 -4.7 -1.662 2.345 -1.021

C=CC[C@@H]1NC(=O)[C@H]1c1ccc(Cl)cc1

Energy above the relaxed shape: 20.3 kcal/mol

27
forces, positions
C 42.6 55.1 53.4 -2.436 2.048 1.309
C -29.8 -11.0 38.3 -1.553 2.326 0.347
C 13.3 -19.6 -108.6 -1.706 1.788 -0.960
C -18.8 7.4 22.3 -0.538 0.823 -1.379
N -6.0 4.0 69.8 -0.647 0.138 -2.674
C 6.1 -54.9 -54.4 -0.635 -1.102 -2.112
O -0.8 31.5 29.8 -0.628 -2.193 -2.683
C -1.4 0.8 20.2 -0.565 -0.585 -0.694
C -20.1 8.6 -36.0 0.618 -0.995 0.209
C 30.8 -42.4 -34.5 0.676 -0.485 1.493
C -14.6 38.3 60.9 1.761 -0.843 2.273
C 52.2 -47.4 -35.1 2.744 -1.589 1.768
Cl -17.0 6.1 -10.5 4.151 -2.025 2.761
C 46.6 -2.6 63.1 2.705 -2.105 0.426
C -52.2 36.9 11.7 1.653 -1.811 -0.331
H -5.1 -20.6 -33.7 -2.299 2.535 2.333
H -31.8 -24.1 -9.6 -3.310 1.510 1.170
H 19.7 14.8 5.5 -0.702 2.912 0.556
H 0.5 -14.9 23.8 -1.700 2.594 -1.770
H 4.2 5.7 13.6 -2.635 1.230 -1.173
H 14.2 9.9 -3.9 0.410 1.288 -1.195
H 1.8 9.4 -43.8 -0.587 0.486 -3.575
H 8.6 -0.4 -3.9 -1.523 -0.732 -0.165
H -38.3 30.8 18.5 -0.095 0.071 1.877
H -1.5 -8.5 -23.5 1.834 -0.480 3.326
H -0.7 0.8 -2.0 3.525 -2.729 0.099
H -2.5 -13.5 -31.4 1.556 -2.153 -1.312